Bond dissociation enthalpies, calculated (isolated molecules, 298.15 K, from a machine-learned potential, ±3 kJ/mol)

O=Cc1cccc(C(=O)NC[N+](=O)[O-])c1:

{"bond": "C-C", "radicals_formed": "[CH]=O + O=C(NC[N+](=O)[O-])c1c[c]ccc1", "bond_dissociation_enthalpy_kj_per_mol": 415}
{"bond": "C-C", "radicals_formed": "O=Cc1c[c]ccc1 + O=[C]NC[N+](=O)[O-]", "bond_dissociation_enthalpy_kj_per_mol": 434}
{"bond": "C-N", "radicals_formed": "O=[C]c1cccc(C=O)c1 + [NH]C[N+](=O)[O-]", "bond_dissociation_enthalpy_kj_per_mol": 403}
{"bond": "C-N", "radicals_formed": "[NH]C(=O)c1cccc(C=O)c1 + [CH2][N+](=O)[O-]", "bond_dissociation_enthalpy_kj_per_mol": 401}
{"bond": "C-H", "radicals_formed": "O=[C]c1cccc(C(=O)NC[N+](=O)[O-])c1 + [H]", "bond_dissociation_enthalpy_kj_per_mol": 383}
{"bond": "C-H", "radicals_formed": "O=Cc1[c]ccc(C(=O)NC[N+](=O)[O-])c1 + [H]", "bond_dissociation_enthalpy_kj_per_mol": 476}
{"bond": "C-H", "radicals_formed": "O=Cc1c[c]cc(C(=O)NC[N+](=O)[O-])c1 + [H]", "bond_dissociation_enthalpy_kj_per_mol": 475}
{"bond": "C-H", "radicals_formed": "O=Cc1cc[c]c(C(=O)NC[N+](=O)[O-])c1 + [H]", "bond_dissociation_enthalpy_kj_per_mol": 468}
{"bond": "N-H", "radicals_formed": "O=Cc1cccc(C(=O)[N]C[N+](=O)[O-])c1 + [H]", "bond_dissociation_enthalpy_kj_per_mol": 461}
{"bond": "C-H", "radicals_formed": "O=Cc1cccc(C(=O)N[CH][N+](=O)[O-])c1 + [H]", "bond_dissociation_enthalpy_kj_per_mol": 370}
{"bond": "C-H", "radicals_formed": "O=Cc1[c]c(C(=O)NC[N+](=O)[O-])ccc1 + [H]", "bond_dissociation_enthalpy_kj_per_mol": 474}
{"bond": "C-N", "radicals_formed": "[CH2]NC(=O)c1cccc(C=O)c1 + O=[N+][O-]", "bond_dissociation_enthalpy_kj_per_mol": 229}

C#CCOC(=O)c1cccc(C#C)c1:

{"bond": "C-C", "radicals_formed": "[C]#C + C#Cc1cccc(C(=O)O[CH2])c1", "bond_dissociation_enthalpy_kj_per_mol": 506}
{"bond": "C-O", "radicals_formed": "C#C[CH2] + C#Cc1cccc(C([O])=O)c1", "bond_dissociation_enthalpy_kj_per_mol": 314}
{"bond": "C-O", "radicals_formed": "C#CC[O] + C#Cc1cccc([C]=O)c1", "bond_dissociation_enthalpy_kj_per_mol": 421}
{"bond": "C-C", "radicals_formed": "C#CCO[C]=O + C#Cc1c[c]ccc1", "bond_dissociation_enthalpy_kj_per_mol": 452}
{"bond": "C-C", "radicals_formed": "C#CCOC(=O)c1c[c]ccc1 + [C]#C", "bond_dissociation_enthalpy_kj_per_mol": 584}
{"bond": "C-H", "radicals_formed": "[C]#CCOC(=O)c1cccc(C#C)c1 + [H]", "bond_dissociation_enthalpy_kj_per_mol": 560}
{"bond": "C-H", "radicals_formed": "C#C[CH]OC(=O)c1cccc(C#C)c1 + [H]", "bond_dissociation_enthalpy_kj_per_mol": 366}
{"bond": "C-H", "radicals_formed": "C#CCOC(=O)c1[c]ccc(C#C)c1 + [H]", "bond_dissociation_enthalpy_kj_per_mol": 478}
{"bond": "C-H", "radicals_formed": "C#CCOC(=O)c1c[c]cc(C#C)c1 + [H]", "bond_dissociation_enthalpy_kj_per_mol": 474}
{"bond": "C-H", "radicals_formed": "C#CCOC(=O)c1cc[c]c(C#C)c1 + [H]", "bond_dissociation_enthalpy_kj_per_mol": 478}
{"bond": "C-H", "radicals_formed": "[C]#Cc1cccc(C(=O)OCC#C)c1 + [H]", "bond_dissociation_enthalpy_kj_per_mol": 550}
{"bond": "C-H", "radicals_formed": "C#CCOC(=O)c1[c]c(C#C)ccc1 + [H]", "bond_dissociation_enthalpy_kj_per_mol": 482}

C#CCOC(=O)c1cccc(C(=O)O)c1:

{"bond": "C-C", "radicals_formed": "[C]#C + [CH2]OC(=O)c1cccc(C(=O)O)c1", "bond_dissociation_enthalpy_kj_per_mol": 506}
{"bond": "C-O", "radicals_formed": "C#C[CH2] + [O]C(=O)c1cccc(C(=O)O)c1", "bond_dissociation_enthalpy_kj_per_mol": 315}
{"bond": "C-O", "radicals_formed": "C#CC[O] + O=[C]c1cccc(C(=O)O)c1", "bond_dissociation_enthalpy_kj_per_mol": 422}
{"bond": "C-C", "radicals_formed": "C#CCO[C]=O + O=C(O)c1c[c]ccc1", "bond_dissociation_enthalpy_kj_per_mol": 452}
{"bond": "C-C", "radicals_formed": "C#CCOC(=O)c1c[c]ccc1 + O=[C]O", "bond_dissociation_enthalpy_kj_per_mol": 446}
{"bond": "C-O", "radicals_formed": "C#CCOC(=O)c1cccc([C]=O)c1 + [OH]", "bond_dissociation_enthalpy_kj_per_mol": 460}
{"bond": "C-H", "radicals_formed": "[C]#CCOC(=O)c1cccc(C(=O)O)c1 + [H]", "bond_dissociation_enthalpy_kj_per_mol": 560}
{"bond": "C-H", "radicals_formed": "C#C[CH]OC(=O)c1cccc(C(=O)O)c1 + [H]", "bond_dissociation_enthalpy_kj_per_mol": 366}
{"bond": "C-H", "radicals_formed": "C#CCOC(=O)c1[c]ccc(C(=O)O)c1 + [H]", "bond_dissociation_enthalpy_kj_per_mol": 478}
{"bond": "C-H", "radicals_formed": "C#CCOC(=O)c1c[c]cc(C(=O)O)c1 + [H]", "bond_dissociation_enthalpy_kj_per_mol": 475}
{"bond": "C-H", "radicals_formed": "C#CCOC(=O)c1cc[c]c(C(=O)O)c1 + [H]", "bond_dissociation_enthalpy_kj_per_mol": 478}
{"bond": "O-H", "radicals_formed": "C#CCOC(=O)c1cccc(C([O])=O)c1 + [H]", "bond_dissociation_enthalpy_kj_per_mol": 460}
{"bond": "C-H", "radicals_formed": "C#CCOC(=O)c1[c]c(C(=O)O)ccc1 + [H]", "bond_dissociation_enthalpy_kj_per_mol": 482}

C#CCOC(=O)c1cccc(C(C)(C)C)c1:

{"bond": "C-C", "radicals_formed": "[C]#C + [CH2]OC(=O)c1cccc(C(C)(C)C)c1", "bond_dissociation_enthalpy_kj_per_mol": 506}
{"bond": "C-O", "radicals_formed": "C#C[CH2] + CC(C)(C)c1cccc(C([O])=O)c1", "bond_dissociation_enthalpy_kj_per_mol": 311}
{"bond": "C-O", "radicals_formed": "C#CC[O] + CC(C)(C)c1cccc([C]=O)c1", "bond_dissociation_enthalpy_kj_per_mol": 420}
{"bond": "C-C", "radicals_formed": "C#CCO[C]=O + CC(C)(C)c1c[c]ccc1", "bond_dissociation_enthalpy_kj_per_mol": 454}
{"bond": "C-C", "radicals_formed": "C#CCOC(=O)c1c[c]ccc1 + C[C](C)C", "bond_dissociation_enthalpy_kj_per_mol": 414}
{"bond": "C-C", "radicals_formed": "C#CCOC(=O)c1cccc([C](C)C)c1 + [CH3]", "bond_dissociation_enthalpy_kj_per_mol": 319}
{"bond": "C-H", "radicals_formed": "[C]#CCOC(=O)c1cccc(C(C)(C)C)c1 + [H]", "bond_dissociation_enthalpy_kj_per_mol": 559}
{"bond": "C-H", "radicals_formed": "C#C[CH]OC(=O)c1cccc(C(C)(C)C)c1 + [H]", "bond_dissociation_enthalpy_kj_per_mol": 365}
{"bond": "C-H", "radicals_formed": "C#CCOC(=O)c1[c]ccc(C(C)(C)C)c1 + [H]", "bond_dissociation_enthalpy_kj_per_mol": 478}
{"bond": "C-H", "radicals_formed": "C#CCOC(=O)c1c[c]cc(C(C)(C)C)c1 + [H]", "bond_dissociation_enthalpy_kj_per_mol": 471}
{"bond": "C-H", "radicals_formed": "C#CCOC(=O)c1cc[c]c(C(C)(C)C)c1 + [H]", "bond_dissociation_enthalpy_kj_per_mol": 466}
{"bond": "C-H", "radicals_formed": "C#CCOC(=O)c1cccc(C([CH2])(C)C)c1 + [H]", "bond_dissociation_enthalpy_kj_per_mol": 428}
{"bond": "C-H", "radicals_formed": "C#CCOC(=O)c1[c]c(C(C)(C)C)ccc1 + [H]", "bond_dissociation_enthalpy_kj_per_mol": 471}

C#CCOC(=O)c1cccc(C(C)=O)c1:

{"bond": "C-C", "radicals_formed": "[C]#C + [CH2]OC(=O)c1cccc(C(C)=O)c1", "bond_dissociation_enthalpy_kj_per_mol": 506}
{"bond": "C-O", "radicals_formed": "C#C[CH2] + CC(=O)c1cccc(C([O])=O)c1", "bond_dissociation_enthalpy_kj_per_mol": 315}
{"bond": "C-O", "radicals_formed": "C#CC[O] + CC(=O)c1cccc([C]=O)c1", "bond_dissociation_enthalpy_kj_per_mol": 422}
{"bond": "C-C", "radicals_formed": "C#CCO[C]=O + CC(=O)c1c[c]ccc1", "bond_dissociation_enthalpy_kj_per_mol": 453}
{"bond": "C-C", "radicals_formed": "C#CCOC(=O)c1c[c]ccc1 + C[C]=O", "bond_dissociation_enthalpy_kj_per_mol": 410}
{"bond": "C-C", "radicals_formed": "C#CCOC(=O)c1cccc([C]=O)c1 + [CH3]", "bond_dissociation_enthalpy_kj_per_mol": 359}
{"bond": "C-H", "radicals_formed": "[C]#CCOC(=O)c1cccc(C(C)=O)c1 + [H]", "bond_dissociation_enthalpy_kj_per_mol": 560}
{"bond": "C-H", "radicals_formed": "C#C[CH]OC(=O)c1cccc(C(C)=O)c1 + [H]", "bond_dissociation_enthalpy_kj_per_mol": 366}
{"bond": "C-H", "radicals_formed": "C#CCOC(=O)c1[c]ccc(C(C)=O)c1 + [H]", "bond_dissociation_enthalpy_kj_per_mol": 478}
{"bond": "C-H", "radicals_formed": "C#CCOC(=O)c1c[c]cc(C(C)=O)c1 + [H]", "bond_dissociation_enthalpy_kj_per_mol": 473}
{"bond": "C-H", "radicals_formed": "C#CCOC(=O)c1cc[c]c(C(C)=O)c1 + [H]", "bond_dissociation_enthalpy_kj_per_mol": 471}
{"bond": "C-H", "radicals_formed": "C#CCOC(=O)c1cccc(C([CH2])=O)c1 + [H]", "bond_dissociation_enthalpy_kj_per_mol": 404}
{"bond": "C-H", "radicals_formed": "C#CCOC(=O)c1[c]c(C(C)=O)ccc1 + [H]", "bond_dissociation_enthalpy_kj_per_mol": 473}

C#CCOC(=O)c1cccc(C(C)C)c1:

{"bond": "C-C", "radicals_formed": "[C]#C + [CH2]OC(=O)c1cccc(C(C)C)c1", "bond_dissociation_enthalpy_kj_per_mol": 506}
{"bond": "C-O", "radicals_formed": "C#C[CH2] + CC(C)c1cccc(C([O])=O)c1", "bond_dissociation_enthalpy_kj_per_mol": 311}
{"bond": "C-O", "radicals_formed": "C#CC[O] + CC(C)c1cccc([C]=O)c1", "bond_dissociation_enthalpy_kj_per_mol": 420}
{"bond": "C-C", "radicals_formed": "C#CCO[C]=O + CC(C)c1c[c]ccc1", "bond_dissociation_enthalpy_kj_per_mol": 454}
{"bond": "C-C", "radicals_formed": "C#CCOC(=O)c1c[c]ccc1 + C[CH]C", "bond_dissociation_enthalpy_kj_per_mol": 424}
{"bond": "C-C", "radicals_formed": "C#CCOC(=O)c1cccc([CH]C)c1 + [CH3]", "bond_dissociation_enthalpy_kj_per_mol": 322}
{"bond": "C-H", "radicals_formed": "[C]#CCOC(=O)c1cccc(C(C)C)c1 + [H]", "bond_dissociation_enthalpy_kj_per_mol": 559}
{"bond": "C-H", "radicals_formed": "C#C[CH]OC(=O)c1cccc(C(C)C)c1 + [H]", "bond_dissociation_enthalpy_kj_per_mol": 365}
{"bond": "C-H", "radicals_formed": "C#CCOC(=O)c1[c]ccc(C(C)C)c1 + [H]", "bond_dissociation_enthalpy_kj_per_mol": 478}
{"bond": "C-H", "radicals_formed": "C#CCOC(=O)c1c[c]cc(C(C)C)c1 + [H]", "bond_dissociation_enthalpy_kj_per_mol": 472}
{"bond": "C-H", "radicals_formed": "C#CCOC(=O)c1cc[c]c(C(C)C)c1 + [H]", "bond_dissociation_enthalpy_kj_per_mol": 469}
{"bond": "C-H", "radicals_formed": "C#CCOC(=O)c1cccc([C](C)C)c1 + [H]", "bond_dissociation_enthalpy_kj_per_mol": 364}
{"bond": "C-H", "radicals_formed": "C#CCOC(=O)c1cccc(C([CH2])C)c1 + [H]", "bond_dissociation_enthalpy_kj_per_mol": 426}
{"bond": "C-H", "radicals_formed": "C#CCOC(=O)c1[c]c(C(C)C)ccc1 + [H]", "bond_dissociation_enthalpy_kj_per_mol": 473}